**Computed tautomers (isolated molecules, 298.15 K, ±0.02 eV)**

tautomer A,tautomer B,ΔH (A to B) (eV),ΔG (A to B) (eV)
COCN=C(O)OCN,COCNC(=O)OCN,-0.816,-0.821
COCN=C(O)OCN(C)C,COCNC(=O)OCN(C)C,-0.762,-0.790
COCN=C(O)OCO,COCNC(=O)OCO,-0.825,-0.826
COCN=C(O)OCOC,COCNC(=O)OCOC,-0.813,-0.826
C=C(O)OCOC(=O)NCOC,COCNC(=O)OCOC(C)=O,-1.046,-1.113
COCN=C(O)OCOC(C)=O,COCNC(=O)OCOC(C)=O,-0.822,-0.843
C=C(O)OCOC(O)=NCOC,COCNC(=O)OCOC(C)=O,-1.767,-1.854
COCN=C(O)OCS,COCNC(=O)OCS,-0.773,-0.803